Computed forces (±0.014 nN), one bond to hydrogen stretched or pressed. Atoms in the order of the SMILES, hydrogens last

molecule                          bond     relaxed length (pm)  length (pm)  force on H, away from its neighbour (nN)  energy above the relaxed shape (zJ)
CC(C)(C)[C@H]1C[C@@H]1/C=C\C1CC1  C12–H32  108.0                140.4        -7.539                                    166
COCC/C=C\O                        C1–H10   108.6                99.9         6.106                                     24
CC(=O)O[C@H]1N[C@H]1CN            N9–H19   101.2                121.5        -7.556                                    95
O=C(CCCl)Cc1ccc(F)cc1             C8–H20   108.2                99.5         6.220                                     25